Calculated bond lengths and angles (isolated molecules, atoms numbered as in the SMILES, hydrogens last)

CO[C@](O)(CS)c1ccc(C#N)cc1

{"bond": "C1-O2", "length_angstrom": 1.422}
{"bond": "O2-C3", "length_angstrom": 1.409}
{"bond": "C3-O4", "length_angstrom": 1.394}
{"bond": "C3-C5", "length_angstrom": 1.531}
{"bond": "C5-S6", "length_angstrom": 1.809}
{"bond": "C3-C7", "length_angstrom": 1.518}
{"bond": "C7:C8", "length_angstrom": 1.392}
{"bond": "C8:C9", "length_angstrom": 1.389}
{"bond": "C9:C10", "length_angstrom": 1.395}
{"bond": "C10-C11", "length_angstrom": 1.435}
{"bond": "C11#N12", "length_angstrom": 1.158}
{"bond": "C10:C13", "length_angstrom": 1.397}
{"bond": "C13:C14", "length_angstrom": 1.386}
{"bond": "C14:C7", "length_angstrom": 1.395}

{"angle": "C1-O2-C3", "value_degrees": 114.4}
{"angle": "O2-C3-O4", "value_degrees": 111.9}
{"angle": "O2-C3-C5", "value_degrees": 104.9}
{"angle": "O2-C3-C7", "value_degrees": 111.4}
{"angle": "O4-C3-C5", "value_degrees": 111.2}
{"angle": "O4-C3-C7", "value_degrees": 108.1}
{"angle": "C5-C3-C7", "value_degrees": 109.3}
{"angle": "C3-C5-S6", "value_degrees": 112.6}
{"angle": "C3-C7-C8", "value_degrees": 121.3}
{"angle": "C3-C7-C14", "value_degrees": 119.0}
{"angle": "C8-C7-C14", "value_degrees": 119.7}
{"angle": "C7-C8-C9", "value_degrees": 120.3}
{"angle": "C8-C9-C10", "value_degrees": 119.8}
{"angle": "C9-C10-C11", "value_degrees": 120.0}

CCOCC(F)(F)F

{"bond": "C1-C2", "length_angstrom": 1.507}
{"bond": "C2-O3", "length_angstrom": 1.418}
{"bond": "O3-C4", "length_angstrom": 1.394}
{"bond": "C4-C5", "length_angstrom": 1.508}
{"bond": "C5-F6", "length_angstrom": 1.340}
{"bond": "C5-F7", "length_angstrom": 1.332}
{"bond": "C5-F8", "length_angstrom": 1.332}

{"angle": "C1-C2-O3", "value_degrees": 108.2}
{"angle": "C2-O3-C4", "value_degrees": 111.7}
{"angle": "O3-C4-C5", "value_degrees": 108.3}
{"angle": "C4-C5-F6", "value_degrees": 109.4}
{"angle": "C4-C5-F7", "value_degrees": 112.0}
{"angle": "C4-C5-F8", "value_degrees": 112.1}
{"angle": "F6-C5-F7", "value_degrees": 107.7}
{"angle": "F6-C5-F8", "value_degrees": 107.6}
{"angle": "F7-C5-F8", "value_degrees": 107.8}

Cl/C(=C/c1ccc(Cl)cc1)C1CC1

{"bond": "Cl1-C2", "length_angstrom": 1.742}
{"bond": "C2=C3", "length_angstrom": 1.340}
{"bond": "C3-C4", "length_angstrom": 1.471}
{"bond": "C4:C5", "length_angstrom": 1.398}
{"bond": "C5:C6", "length_angstrom": 1.388}
{"bond": "C6:C7", "length_angstrom": 1.389}
{"bond": "C7-Cl8", "length_angstrom": 1.731}
{"bond": "C7:C9", "length_angstrom": 1.388}
{"bond": "C9:C10", "length_angstrom": 1.389}
{"bond": "C2-C11", "length_angstrom": 1.474}
{"bond": "C11-C12", "length_angstrom": 1.508}
{"bond": "C12-C13", "length_angstrom": 1.496}
{"bond": "C10:C4", "length_angstrom": 1.398}
{"bond": "C13-C11", "length_angstrom": 1.511}

{"angle": "Cl1-C2-C3", "value_degrees": 117.4}
{"angle": "Cl1-C2-C11", "value_degrees": 115.7}
{"angle": "C3-C2-C11", "value_degrees": 126.9}
{"angle": "C2-C3-C4", "value_degrees": 125.8}
{"angle": "C3-C4-C5", "value_degrees": 119.1}
{"angle": "C3-C4-C10", "value_degrees": 122.6}
{"angle": "C5-C4-C10", "value_degrees": 118.3}
{"angle": "C4-C5-C6", "value_degrees": 121.3}
{"angle": "C5-C6-C7", "value_degrees": 119.1}
{"angle": "C6-C7-Cl8", "value_degrees": 119.5}
{"angle": "C6-C7-C9", "value_degrees": 120.9}
{"angle": "Cl8-C7-C9", "value_degrees": 119.5}
{"angle": "C7-C9-C10", "value_degrees": 119.3}
{"angle": "C9-C10-C4", "value_degrees": 121.1}

Cl/C(=C\c1ccc(Cl)cc1)C1CC1

{"bond": "Cl1-C2", "length_angstrom": 1.741}
{"bond": "C2=C3", "length_angstrom": 1.338}
{"bond": "C3-C4", "length_angstrom": 1.466}
{"bond": "C4:C5", "length_angstrom": 1.399}
{"bond": "C5:C6", "length_angstrom": 1.389}
{"bond": "C6:C7", "length_angstrom": 1.388}
{"bond": "C7-Cl8", "length_angstrom": 1.731}
{"bond": "C7:C9", "length_angstrom": 1.388}
{"bond": "C9:C10", "length_angstrom": 1.387}
{"bond": "C2-C11", "length_angstrom": 1.478}
{"bond": "C11-C12", "length_angstrom": 1.507}
{"bond": "C12-C13", "length_angstrom": 1.503}
{"bond": "C10:C4", "length_angstrom": 1.400}
{"bond": "C13-C11", "length_angstrom": 1.500}

{"angle": "Cl1-C2-C3", "value_degrees": 122.6}
{"angle": "Cl1-C2-C11", "value_degrees": 112.4}
{"angle": "C3-C2-C11", "value_degrees": 125.0}
{"angle": "C2-C3-C4", "value_degrees": 130.8}
{"angle": "C3-C4-C5", "value_degrees": 124.2}
{"angle": "C3-C4-C10", "value_degrees": 117.6}
{"angle": "C5-C4-C10", "value_degrees": 118.2}
{"angle": "C4-C5-C6", "value_degrees": 120.9}
{"angle": "C5-C6-C7", "value_degrees": 119.6}
{"angle": "C6-C7-Cl8", "value_degrees": 119.6}
{"angle": "C6-C7-C9", "value_degrees": 120.9}
{"angle": "Cl8-C7-C9", "value_degrees": 119.5}
{"angle": "C7-C9-C10", "value_degrees": 118.9}
{"angle": "C9-C10-C4", "value_degrees": 121.5}

CCOc1ncc(S(=O)(=O)c2nnno2)cc1C#N

{"bond": "C1-C2", "length_angstrom": 1.505}
{"bond": "C2-O3", "length_angstrom": 1.446}
{"bond": "O3-C4", "length_angstrom": 1.320}
{"bond": "C4:N5", "length_angstrom": 1.325}
{"bond": "N5:C6", "length_angstrom": 1.334}
{"bond": "C6:C7", "length_angstrom": 1.386}
{"bond": "C7-S8", "length_angstrom": 1.736}
{"bond": "S8=O9", "length_angstrom": 1.423}
{"bond": "S8=O10", "length_angstrom": 1.423}
{"bond": "S8-C11", "length_angstrom": 1.790}
{"bond": "C11:N12", "length_angstrom": 1.294}
{"bond": "N12:N13", "length_angstrom": 1.386}
{"bond": "N13:N14", "length_angstrom": 1.242}
{"bond": "N14:O15", "length_angstrom": 1.441}
{"bond": "C7:C16", "length_angstrom": 1.396}
{"bond": "C16:C17", "length_angstrom": 1.379}
{"bond": "C17-C18", "length_angstrom": 1.430}
{"bond": "C18#N19", "length_angstrom": 1.158}
{"bond": "C17:C4", "length_angstrom": 1.419}
{"bond": "O15:C11", "length_angstrom": 1.315}

{"angle": "C1-C2-O3", "value_degrees": 106.5}
{"angle": "C2-O3-C4", "value_degrees": 117.6}
{"angle": "O3-C4-N5", "value_degrees": 120.2}
{"angle": "O3-C4-C17", "value_degrees": 116.3}
{"angle": "N5-C4-C17", "value_degrees": 123.5}
{"angle": "C4-N5-C6", "value_degrees": 117.8}
{"angle": "N5-C6-C7", "value_degrees": 122.7}
{"angle": "C6-C7-S8", "value_degrees": 119.9}
{"angle": "C6-C7-C16", "value_degrees": 119.9}
{"angle": "S8-C7-C16", "value_degrees": 120.2}
{"angle": "C7-S8-O9", "value_degrees": 109.6}
{"angle": "C7-S8-O10", "value_degrees": 109.5}
{"angle": "C7-S8-C11", "value_degrees": 101.7}
{"angle": "O9-S8-O10", "value_degrees": 122.6}

C[S@](=O)[C@H](NC(N)=O)C(=O)O

{"bond": "C1-S2", "length_angstrom": 1.796}
{"bond": "S2=O3", "length_angstrom": 1.495}
{"bond": "S2-C4", "length_angstrom": 1.849}
{"bond": "C4-N5", "length_angstrom": 1.445}
{"bond": "N5-C6", "length_angstrom": 1.368}
{"bond": "C6-N7", "length_angstrom": 1.353}
{"bond": "C6=O8", "length_angstrom": 1.232}
{"bond": "C4-C9", "length_angstrom": 1.528}
{"bond": "C9=O10", "length_angstrom": 1.206}
{"bond": "C9-O11", "length_angstrom": 1.316}

{"angle": "C1-S2-O3", "value_degrees": 104.7}
{"angle": "C1-S2-C4", "value_degrees": 99.1}
{"angle": "O3-S2-C4", "value_degrees": 101.9}
{"angle": "S2-C4-N5", "value_degrees": 104.7}
{"angle": "S2-C4-C9", "value_degrees": 110.3}
{"angle": "N5-C4-C9", "value_degrees": 118.2}
{"angle": "C4-N5-C6", "value_degrees": 120.1}
{"angle": "N5-C6-N7", "value_degrees": 115.9}
{"angle": "N5-C6-O8", "value_degrees": 122.3}
{"angle": "N7-C6-O8", "value_degrees": 121.8}
{"angle": "C4-C9-O10", "value_degrees": 119.9}
{"angle": "C4-C9-O11", "value_degrees": 116.8}
{"angle": "O10-C9-O11", "value_degrees": 123.2}